## Bond dissociation enthalpies, calculated (gas phase, 298.15 K, ±1.8 kJ/mol)

### CC(C#N)B(O)O

bond,radicals formed,bond dissociation enthalpy (kJ/mol)
C-C,[CH3] + N#C[CH]B(O)O,329
C-C,C[CH]B(O)O + [C]#N,485
C-B,C[CH]C#N + O[B]O,402
B-O,CC([B]O)C#N + [OH],636
C-H,[CH2]C(C#N)B(O)O + [H],425
C-H,C[C](C#N)B(O)O + [H],363
O-H,CC(C#N)B([O])O + [H],491

### CC(C#N)C#N

bond,radicals formed,bond dissociation enthalpy (kJ/mol)
C-C,[CH3] + N#C[CH]C#N,327
C-C,C[CH]C#N + [C]#N,436
C-H,[CH2]C(C#N)C#N + [H],438
C-H,C[C](C#N)C#N + [H],356

### CC(C#N)C1CCC1

bond,radicals formed,bond dissociation enthalpy (kJ/mol)
C-C,[CH3] + N#C[CH]C1CCC1,342
C-C,C[CH]C1CCC1 + [C]#N,502
C-C,C[CH]C#N + [CH]1CCC1,348
C-H,[CH2]C(C#N)C1CCC1 + [H],431
C-H,C[C](C#N)C1CCC1 + [H],376
C-H,CC(C#N)[C]1CCC1 + [H],417
C-H,CC(C#N)C1[CH]CC1 + [H],421
C-H,CC(C#N)C1C[CH]C1 + [H],420

### CC(C#N)C1CO1

bond,radicals formed,bond dissociation enthalpy (kJ/mol)
C-C,[CH3] + N#C[CH]C1CO1,341
C-C,C[CH]C1CO1 + [C]#N,485
C-C,C[CH]C#N + [CH]1CO1,364
C-H,[CH2]C(C#N)C1CO1 + [H],432
C-H,C[C](C#N)C1CO1 + [H],372
C-H,CC(C#N)[C]1CO1 + [H],436
C-H,CC(C#N)C1[CH]O1 + [H],437